Calculated geometry (isolated molecules, Å, at the energy minimum)

C1CO[C@@H]2[C@H](C1)CN[C@@H]1CCC[C@@H]21, C11H19NO:

32
C1CO[C@@H]2[C@H](C1)CN[C@@H]1CCC[C@@H]21 C11H19NO
C -0.293 2.318 1.971
C -1.385 1.265 1.935
O -0.858 -0.041 2.099
C 0.100 -0.402 1.108
C 1.268 0.594 1.053
C 0.752 2.023 0.901
C 2.273 0.202 -0.042
N 1.702 -0.059 -1.364
C 0.620 -1.016 -1.241
C -0.153 -1.344 -2.508
C -1.436 -2.031 -1.985
C -1.530 -1.688 -0.473
C -0.488 -0.596 -0.275
H -0.733 3.307 1.830
H 0.177 2.300 2.957
H -1.945 1.336 0.995
H -2.091 1.399 2.752
H 0.478 -1.372 1.446
H 1.786 0.534 2.016
H 0.307 2.164 -0.088
H 1.588 2.722 0.971
H 2.791 -0.710 0.265
H 3.030 0.982 -0.137
H 1.344 0.801 -1.763
H 1.063 -1.943 -0.853
H 0.414 -1.962 -3.201
H -0.398 -0.411 -3.023
H -2.314 -1.681 -2.525
H -1.385 -3.109 -2.131
H -2.530 -1.381 -0.172
H -1.264 -2.555 0.135
H -0.889 0.351 -0.653

Rotational constants (GHz): 1.307, 0.696, 0.528

C1CO[C@@H]2[C@H](C1)CN[C@@H]1CCC[C@H]21, C11H19NO:

32
C1CO[C@@H]2[C@H](C1)CN[C@@H]1CCC[C@H]21 C11H19NO
C 2.662 -0.841 0.369
C 1.952 -2.041 0.969
O 0.626 -1.703 1.331
C -0.212 -1.310 0.243
C 0.568 -1.041 -1.053
C 1.884 -0.290 -0.843
C -0.344 -0.341 -2.055
N -0.898 0.867 -1.463
C -1.843 0.540 -0.402
C -2.349 1.813 0.262
C -1.191 2.268 1.169
C -0.339 1.006 1.433
C -1.072 -0.147 0.727
H 3.679 -1.121 0.090
H 2.739 -0.081 1.147
H 1.962 -2.893 0.279
H 2.434 -2.359 1.891
H -0.890 -2.146 0.024
H 0.812 -2.019 -1.478
H 2.475 -0.394 -1.754
H 1.678 0.772 -0.727
H 0.229 -0.073 -2.943
H -1.136 -1.041 -2.367
H -1.358 1.424 -2.170
H -2.663 -0.093 -0.772
H -2.642 2.569 -0.468
H -3.232 1.571 0.855
H -1.565 2.707 2.092
H -0.595 3.028 0.668
H 0.660 1.134 1.027
H -0.224 0.793 2.494
H -1.807 -0.560 1.425

Rotational constants (GHz): 1.403, 0.689, 0.592

C=Cc1cc(C=O)cc(NC(C)=O)c1, C11H11NO2:

25
C=Cc1cc(C=O)cc(NC(C)=O)c1 C11H11NO2
C 0.052 3.144 -2.018
C 0.701 2.006 -2.279
C 0.671 0.782 -1.466
C 1.474 -0.296 -1.837
C 1.470 -1.466 -1.085
C 2.331 -2.597 -1.490
O 2.397 -3.650 -0.896
C 0.668 -1.575 0.043
C -0.139 -0.504 0.422
N -0.931 -0.676 1.569
C -1.726 0.242 2.207
C -2.362 -0.275 3.475
O -1.894 1.381 1.817
C -0.140 0.669 -0.333
H -0.575 3.266 -1.146
H 0.141 3.990 -2.683
H 1.321 1.952 -3.167
H 2.108 -0.223 -2.713
H 2.933 -2.422 -2.399
H 0.687 -2.497 0.611
H -0.870 -1.582 1.998
H -1.704 -0.045 4.314
H -3.302 0.246 3.626
H -2.534 -1.349 3.453
H -0.776 1.481 -0.024

Rotational constants (GHz): 0.789, 0.501, 0.307